Enthalpies of homolysis, calculated (isolated molecules, 298.15 K, machine-learned potential, ±0.5 kcal/mol)

**CC(=O)CCSCCN**

bond,radicals formed,enthalpy of homolysis (kcal/mol)
C-S,[CH2]CC(C)=O + NCC[S],73.8
C-S,CC(=O)CC[S] + [CH2]CN,75.0
C-C,[CH2]SCCC(C)=O + [CH2]N,75.9
C-C,[CH2]C(C)=O + [CH2]SCCN,77.2
C-C,C[C]=O + [CH2]CSCCN,84.2
C-C,[CH3] + NCCSCC[C]=O,85.3
C-N,[CH2]CSCCC(C)=O + [NH2],85.8
C-H,CC(=O)[CH]CSCCN + [H],89.9
C-H,CC(=O)CCSC[CH]N + [H],91.2
C-H,CC(=O)C[CH]SCCN + [H],92.9
C-H,CC(=O)CCS[CH]CN + [H],94.4
C-H,[CH2]C(=O)CCSCCN + [H],96.4
N-H,CC(=O)CCSCC[NH] + [H],101.2

**CC(=O)CCSCS**

bond,radicals formed,enthalpy of homolysis (kcal/mol)
C-S,[CH2]SCCC(C)=O + [SH],67.4
C-S,CC(=O)CC[S] + [CH2]S,67.7
C-S,[CH2]CC(C)=O + [S]CS,74.7
C-C,[CH2]C(C)=O + [CH2]SCS,77.9
C-C,C[C]=O + [CH2]CSCS,84.0
S-H,CC(=O)CCSC[S] + [H],85.2
C-C,[CH3] + O=[C]CCSCS,85.7
C-H,CC(=O)CCS[CH]S + [H],90.2
C-H,CC(=O)[CH]CSCS + [H],90.4
C-H,CC(=O)C[CH]SCS + [H],94.3
C-H,[CH2]C(=O)CCSCS + [H],96.9